**Enthalpies of isomers, computed (gas phase, 298.15 K, from a machine-learned potential, ±0.2 kcal/mol)**

C5H5BrFNO2:

isomer: relative enthalpy (kcal/mol)
O=C1NC(=O)[C@@H](Br)[C@H]1CF: 1.6
O=C1NC(=O)[C@H](CF)[C@H]1Br: 0.0

C9H16O:

CC(=O)C/C=C\C(C)(C)C: 4.1
CC(=O)C/C=C/C(C)(C)C: 0.0

C6H10O3S:

C=CO[C@H](/C=C/O)[S@](C)=O: 6.6
C=CO[C@H](/C=C/O)[S@@](C)=O: 6.2
C=CO[C@H](/C=C\O)[S@](C)=O: 0.6
C=CO[C@H](/C=C\O)[S@@](C)=O: 0.0